# Computed enthalpies of isomers (gas phase, 298.15 K)

## C12H12ClN3O3S2 (±0.3 kcal/mol)

isomer                                                     ΔH relative to the lowest isomer listed (kcal/mol)
NS(=O)(=O)[C@@H]1C[C@@H]2N[C@@]21S[C@@H](Cl)c1cccc2oncc12  0.0
NS(=O)(=O)[C@@H]1C[C@@H]2N[C@@]21S[C@H](Cl)c1cccc2oncc12   0.6
NS(=O)(=O)[C@@H]1C[C@H]2N[C@@]12S[C@@H](Cl)c1cccc2oncc12   1.7
NS(=O)(=O)[C@@H]1C[C@H]2N[C@@]12S[C@H](Cl)c1cccc2oncc12    1.9

## C19H30O (±0.3 kcal/mol)

isomer                                                          ΔH relative to the lowest isomer listed (kcal/mol)
C#C[C@@H]1CC[C@@H](C(C)(C)C)[C@@H]2[C@H]3CCCC[C@H]3CO[C@@H]21   0.0
C#C[C@@H]1CC[C@@H](C(C)(C)C)[C@H]2[C@H]3CCCC[C@H]3CO[C@@H]21    7.3
C#C[C@@H]1CC[C@@H](C(C)(C)C)[C@H]2[C@@H]3CCCC[C@@H]3CO[C@H]21   9.4
C#C[C@@H]1CC[C@@H](C(C)(C)C)[C@H]2[C@@H]3CCCC[C@@H]3CO[C@@H]21  10.7

## C9H10FNO (±0.5 kcal/mol)

isomer                       ΔH relative to the lowest isomer listed (kcal/mol)
C/N=C(/O)Cc1ccc(F)cc1        0.0
C/N=C(/CO)c1ccc(F)cc1        10.5
Cc1ccc(/C(CF)=N/O)cc1        31.6
C=C[C@@H](F)N/C=C\c1ccco1    31.9
O=N[C@@H](F)CCc1ccccc1       46.2
O=N[C@@H](CCF)c1ccccc1       48.1
CO[N@@]1C[C@@H]1c1ccc(F)cc1  62.1
COc1ccc([C@@H]2C[N@@]2F)cc1  72.8

## C6H11O2P (±0.19 kcal/mol)

isomer              ΔH relative to the lowest isomer listed (kcal/mol)
CP(C)(=O)/C=C\CC=O  0.0
CP(C)(=O)/C=C/CC=O  0.8

## C14H13N3O2 (±0.3 kcal/mol)

isomer                           ΔH relative to the lowest isomer listed (kcal/mol)
C#Cn1ncc(/C=N/O)c1Cc1cccc(OC)c1  0.0
C#Cn1ncc(/C=N\O)c1Cc1cccc(OC)c1  0.4

## C6H10O4S (±0.2 kcal/mol)

isomer                   ΔH relative to the lowest isomer listed (kcal/mol)
CS(=O)(=O)C/C=C\C(=O)CO  0.0
CS(=O)(=O)C/C=C/C(=O)CO  0.7